Calculated enthalpies of isomers (isolated molecules, 298.15 K):

C6H10O2S (±0.19 kcal/mol):

{"isomer": "CSCO/C=C/[C@@H]1CO1", "enthalpy_above_the_lowest_of_these_kcal_per_mol": 0.0}
{"isomer": "CSCO/C=C\\[C@@H]1CO1", "enthalpy_above_the_lowest_of_these_kcal_per_mol": 0.1}

C10H11N3O (±0.2 kcal/mol):

{"isomer": "NC(=O)/N=C/C=C/c1ccc(N)cc1", "enthalpy_above_the_lowest_of_these_kcal_per_mol": 0.0}
{"isomer": "NC(=O)/N=C\\C=C\\c1ccc(N)cc1", "enthalpy_above_the_lowest_of_these_kcal_per_mol": 3.2}
{"isomer": "NC(=O)/N=C/C=C\\c1ccc(N)cc1", "enthalpy_above_the_lowest_of_these_kcal_per_mol": 3.4}
{"isomer": "NC(=O)/N=C\\C=C/c1ccc(N)cc1", "enthalpy_above_the_lowest_of_these_kcal_per_mol": 7.0}

C5H8ClN (±0.17 kcal/mol):

{"isomer": "C=C(Cl)/C=C/CN", "enthalpy_above_the_lowest_of_these_kcal_per_mol": 0.0}
{"isomer": "C=C(Cl)/C=C\\CN", "enthalpy_above_the_lowest_of_these_kcal_per_mol": 3.7}

C17H32N3OP (±0.3 kcal/mol):

{"isomer": "CC(C)C[C@@H](C)[C@H]1CCC[C@@H](N(Cc2cnc[nH]2)P(C)C)O1", "enthalpy_above_the_lowest_of_these_kcal_per_mol": 0.0}
{"isomer": "CC(C)C[C@@H](C)[C@@H]1CCC[C@H](N(Cc2cnc[nH]2)P(C)C)O1", "enthalpy_above_the_lowest_of_these_kcal_per_mol": 0.5}
{"isomer": "CC(C)C[C@@H](C)[C@@H]1CCC[C@@H](N(Cc2cnc[nH]2)P(C)C)O1", "enthalpy_above_the_lowest_of_these_kcal_per_mol": 4.5}

C9H13NS (±0.5 kcal/mol):

{"isomer": "Nc1ccc(CCCS)cc1", "enthalpy_above_the_lowest_of_these_kcal_per_mol": 0.0}
{"isomer": "CCCNc1cccc(S)c1", "enthalpy_above_the_lowest_of_these_kcal_per_mol": 6.0}
{"isomer": "CSCN(C)c1ccccc1", "enthalpy_above_the_lowest_of_these_kcal_per_mol": 15.4}
{"isomer": "C=CC[C@@H](N)Cc1cccs1", "enthalpy_above_the_lowest_of_these_kcal_per_mol": 21.4}
{"isomer": "CC(C)[C@@H]1CN1c1cccs1", "enthalpy_above_the_lowest_of_these_kcal_per_mol": 35.6}

C6H11N3O3 (±0.2 kcal/mol):

{"isomer": "CC(=O)N/C=C\\N(C)C[N+](=O)[O-]", "enthalpy_above_the_lowest_of_these_kcal_per_mol": 0.0}
{"isomer": "CC(=O)N/C=C/N(C)C[N+](=O)[O-]", "enthalpy_above_the_lowest_of_these_kcal_per_mol": 1.2}